Computed tautomeric equilibria (gas phase, 298.15 K, ±0.018 eV)

| tautomer A | tautomer B | ΔH (A to B) (eV) | ΔG (A to B) (eV) |
| --- | --- | --- | --- |
| c1ncc2c(n1)NCN2 | C1=NC2=NCNC2=CN1 | 0.424 | 0.412 |
| c1ncc2c(n1)NCN2 | C1=NC=C2NCN=C2N1 | 0.215 | 0.209 |
| c1ncc2c[nH]cc2n1 | c1nc2cncc-2c[nH]1 | 0.507 | 0.502 |
| c1ncc2c[nH]cc2n1 | c1ncc2cncc-2[nH]1 | 0.496 | 0.492 |
| c1ncc2c[nH]nc2n1 | c1nc2nncc-2c[nH]1 | 0.635 | 0.626 |
| c1ncc2c[nH]nc2n1 | c1ncc2cn[nH]c2n1 | -0.318 | -0.323 |
| c1ncc2c[nH]nc2n1 | c1ncc2cnnc-2[nH]1 | 0.467 | 0.460 |
| c1ncc2cc3[nH]ccc3cc2n1 | c1cc2cc3[nH]cncc3cc2n1 | 0.963 | 0.966 |
| c1ncc2cc3[nH]ccc3cc2n1 | c1cc2cc3nc[nH]cc3cc2n1 | 1.002 | 1.002 |